Calculated deprotonation enthalpies (isolated molecules, 298.15 K, from a machine-learned potential, ±0.5 kcal/mol)

COC(O)CC(=O)O:

| ion formed | atom | deprotonation enthalpy (kcal/mol) |
| --- | --- | --- |
| COC(O)CC(=O)[O-] | O | 334.3 |
| COC([O-])CC(=O)O | O | 349.3 |
| COC(O)[CH-]C(=O)O | C | 358.8 |

COC(O)CC(F)(F)F:

| ion formed | atom | deprotonation enthalpy (kcal/mol) |
| --- | --- | --- |
| COC([O-])CC(F)(F)F | O | 355.3 |

COC(O)CC(N)=O:

| ion formed | atom | deprotonation enthalpy (kcal/mol) |
| --- | --- | --- |
| COC(O)CC([NH-])=O | N | 349.9 |
| COC([O-])CC(N)=O | O | 349.9 |
| COC(O)[CH-]C(N)=O | C | 361.8 |

COC(O)CCC(=O)O:

| ion formed | atom | deprotonation enthalpy (kcal/mol) |
| --- | --- | --- |
| COC(O)CCC(=O)[O-] | O | 333.7 |
| COC(O)C[CH-]C(=O)O | C | 357.0 |

COC(O)CCC(C)=O:

| ion formed | atom | deprotonation enthalpy (kcal/mol) |
| --- | --- | --- |
| [CH2-]C(=O)CCC(O)OC | C | 353.4 |
| COC(O)C[CH-]C(C)=O | C | 353.8 |
| COC([O-])CCC(C)=O | O | 358.8 |

COC(O)CCCl:

| ion formed | atom | deprotonation enthalpy (kcal/mol) |
| --- | --- | --- |
| COC([O-])CCCl | O | 357.0 |

COC(O)CN:

| ion formed | atom | deprotonation enthalpy (kcal/mol) |
| --- | --- | --- |
| COC([O-])CN | O | 363.5 |

COC(O)CO:

| ion formed | atom | deprotonation enthalpy (kcal/mol) |
| --- | --- | --- |
| COC([O-])CO | O | 356.7 |
| COC(O)C[O-] | O | 361.3 |

COC(O)COc1ccccc1:

| ion formed | atom | deprotonation enthalpy (kcal/mol) |
| --- | --- | --- |
| COC([O-])COc1ccccc1 | O | 357.9 |

COC(O)CP(C)C:

| ion formed | atom | deprotonation enthalpy (kcal/mol) |
| --- | --- | --- |
| COC([O-])CP(C)C | O | 361.1 |

COC(O)CS(C)(=O)=O:

| ion formed | atom | deprotonation enthalpy (kcal/mol) |
| --- | --- | --- |
| COC([O-])CS(C)(=O)=O | O | 349.1 |
| COC(O)[CH-]S(C)(=O)=O | C | 359.1 |
| [CH2-]S(=O)(=O)CC(O)OC | C | 360.5 |

COC(O)CSC:

| ion formed | atom | deprotonation enthalpy (kcal/mol) |
| --- | --- | --- |
| COC([O-])CSC | O | 360.1 |